## Conformers of NS(=O)(=O)[C@H](C(F)(F)F)[C@]1(/C=N/C2CCCC2)CCCCNCC1, computed (gas phase, atoms numbered as in the SMILES, hydrogens last, ±0.004 eV)

conformer: shape | energy above the lowest (eV)
1: H25-N1-S2-O3 -19°; N1-S2-C5-C6 -74°; S2-C5-C6-F7 37°; S2-C5-C10-C11 -70°; C5-C10-C11-N12 -53° | 0.000
2: H25-N1-S2-O3 123°; N1-S2-C5-C6 -36°; S2-C5-C6-F7 81°; S2-C5-C10-C11 79°; C5-C10-C11-N12 128° | 0.028
3: H25-N1-S2-O3 31°; N1-S2-C5-C6 176°; S2-C5-C6-F7 160°; S2-C5-C10-C11 37°; C5-C10-C11-N12 -103°; hydrogen bond N1-H···N12 2.12 Å | 0.047
4: H25-N1-S2-O3 19°; N1-S2-C5-C6 36°; S2-C5-C6-F7 38°; S2-C5-C10-C11 -64°; C5-C10-C11-N12 -27° | 0.093
5: H25-N1-S2-O3 112°; N1-S2-C5-C6 -71°; S2-C5-C6-F7 152°; S2-C5-C10-C11 -74°; C5-C10-C11-N12 149° | 0.121